Relaxed molecules, calculated positions (pm). Atoms in the order of the SMILES, hydrogens last

CC(=O)CCC(=N)c1cccs1:

Bonds of each atom but hydrogen, with their lengths:
C1: C2 150.3, H13 108.5, H14 109.0, H15 109.1
C2: C1 150.3, O3 121.1, C4 151.7
O3: C2 121.1
C4: C2 151.7, C5 151.5, H16 109.5, H17 108.8
C5: C4 151.5, C6 150.8, H18 109.1, H19 109.1
C6: C5 150.8, N7 127.9, C8 147.1
N7: C6 127.9, H20 101.8
C8: C6 147.1, C9 137.4, S12 172.4
C9: C8 137.4, C10 141.8, H21 107.8
C10: C9 141.8, C11 136.6, H22 107.9
C11: C10 136.6, S12 170.9, H23 107.7
S12: C8 172.4, C11 170.9

Double bonds: C2=O3, C6=N7
Aromatic bonds: C8:C9, C8:S12, C9:C10, C10:C11, C11:S12

atom x y z
C1 -330.4 -47.3 190.3
C2 -188.0 -85.6 161.2
O3 -157.8 -194.1 116.6
C4 -82.2 18.0 194.2
C5 38.3 6.7 103.0
C6 5.9 46.0 -38.9
N7 -112.2 86.8 -66.0
C8 115.5 33.8 -136.2
C9 242.0 -15.3 -114.8
C10 322.8 -13.0 -231.3
C11 256.4 37.8 -339.3
S12 96.3 83.0 -300.3
H13 -396.0 -132.5 175.5
H14 -339.3 -9.9 292.3
H15 -358.4 33.9 123.1
H16 -51.9 0.2 297.9
H17 -125.9 117.5 189.4
H18 74.0 -96.4 103.0
H19 120.1 69.3 139.1
H20 -122.4 109.6 -164.7
H21 275.4 -52.1 -19.1
H22 424.9 -47.6 -235.0
H23 293.0 51.0 -439.7

O=C[C@@H]1COC(=O)[C@@H]1c1ccco1:

Bonds of each atom but hydrogen, with their lengths:
O1: C2 120.5
C2: O1 120.5, C3 151.8, H14 110.2
C3: C2 151.8, C4 152.2, C8 153.9, H15 109.0
C4: C3 152.2, O5 143.8, H16 108.9, H17 108.4
O5: C4 143.8, C6 134.8
C6: O5 134.8, O7 119.5, C8 152.4
O7: C6 119.5
C8: C3 153.9, C6 152.4, C9 148.3, H18 109.6
C9: C8 148.3, C10 135.5, O13 136.6
C10: C9 135.5, C11 143.4, H19 107.4
C11: C10 143.4, C12 135.3, H20 107.4
C12: C11 135.3, O13 136.3, H21 107.4
O13: C9 136.6, C12 136.3

Double bonds: O1=C2, C6=O7
Aromatic bonds: C9:C10, C9:O13, C10:C11, C11:C12, C12:O13

atom x y z
O1 115.8 -29.0 267.9
C2 24.3 -30.9 189.5
C3 9.2 -135.4 80.4
C4 130.4 -226.9 70.7
O5 219.4 -163.6 -22.8
C6 153.8 -74.3 -99.6
O7 207.4 -10.5 -185.2
C8 6.6 -72.3 -60.0
C9 -55.7 61.9 -70.1
C10 -10.7 185.8 -101.6
C11 -123.0 273.8 -86.7
C12 -226.9 196.5 -47.5
O13 -188.1 66.3 -36.7
H14 -56.1 44.3 194.2
H15 -82.9 -190.1 100.6
H16 104.0 -325.3 32.1
H17 183.2 -235.8 165.0
H18 -44.3 -141.2 -128.3
H19 89.0 210.1 -133.2
H20 -125.4 379.9 -103.5
H21 -329.9 216.8 -24.9

SCOCOCS:

Bonds of each atom but hydrogen, with their lengths:
S1: C2 181.2, H8 133.7
C2: S1 181.2, O3 140.8, H9 108.5, H10 109.1
O3: C2 140.8, C4 140.4
C4: O3 140.4, O5 140.0, H11 108.9, H12 109.0
O5: C4 140.0, C6 140.9
C6: O5 140.9, S7 181.3, H13 108.8, H14 108.6
S7: C6 181.3, H15 133.7

atom x y z
S1 -165.9 -152.6 -218.3
C2 -132.1 -7.0 -115.8
O3 -89.4 -36.2 15.2
C4 41.1 -87.7 21.8
O5 137.9 5.8 -16.6
C6 140.4 122.4 62.5
S7 187.2 97.7 235.9
H8 -273.9 -192.1 -150.1
H9 -222.5 52.2 -105.9
H10 -56.7 49.9 -170.3
H11 53.4 -172.1 -45.9
H12 55.0 -118.1 125.5
H13 44.6 174.0 59.9
H14 217.3 185.6 19.1
H15 63.7 77.8 283.1

CC(=O)NC/C(O)=C/CF:

Bonds of each atom but hydrogen, with their lengths:
C1: C2 150.3, H11 108.8, H12 108.7, H13 108.7
C2: C1 150.3, O3 122.9, N4 134.8
O3: C2 122.9
N4: C2 134.8, C5 145.8, H14 100.3
C5: N4 145.8, C6 150.2, H15 108.5, H16 109.1
C6: C5 150.2, O7 135.1, C8 133.8
O7: C6 135.1, H17 97.6
C8: C6 133.8, C9 148.4, H18 108.0
C9: C8 148.4, F10 139.9, H19 108.7, H20 109.0
F10: C9 139.9

Double bonds: C2=O3, C6=C8

atom x y z
C1 138.7 281.1 -135.2
C2 30.1 182.1 -103.6
O3 -79.6 218.1 -61.5
N4 59.0 51.8 -122.7
C5 -40.7 -52.7 -103.0
C6 -66.3 -84.8 41.5
O7 -119.3 14.8 115.9
C8 -41.6 -205.8 93.1
C9 -67.7 -241.3 234.8
F10 50.8 -284.8 295.2
H11 173.7 324.8 -41.9
H12 95.8 360.9 -195.3
H13 222.7 236.6 -187.9
H14 152.1 25.9 -149.4
H15 -6.4 -142.0 -154.3
H16 -133.4 -18.9 -149.6
H17 -124.8 95.4 61.1
H18 -0.4 -282.0 28.6
H19 -104.1 -155.5 290.7
H20 -138.6 -323.6 243.7

CC(=O)C[C@@H](O)C(C)C:

Bonds of each atom but hydrogen, with their lengths:
C1: C2 150.5, H10 108.6, H11 109.0, H12 108.9
C2: C1 150.5, O3 121.6, C4 151.3
O3: C2 121.6
C4: C2 151.3, C5 152.2, H13 109.2, H14 109.3
C5: C4 152.2, O6 141.9, C7 152.5, H15 109.8
O6: C5 141.9, H16 96.4
C7: C5 152.5, C8 152.5, C9 152.5, H17 109.5
C8: C7 152.5, H18 109.3, H19 108.9, H20 108.5
C9: C7 152.5, H21 109.2, H22 108.9, H23 108.9

Double bond: C2=O3

atom x y z
C1 -53.6 202.5 285.2
C2 -59.2 72.0 210.5
O3 -92.5 -31.2 265.6
C4 -21.7 76.3 64.0
C5 -22.7 -60.4 -2.8
O6 -152.0 -117.9 7.3
C7 13.1 -54.8 -150.9
C8 8.0 -194.7 -211.3
C9 150.5 7.2 -173.8
H10 -81.1 187.1 389.1
H11 46.6 244.9 278.9
H12 -121.7 273.9 239.0
H13 76.6 123.4 57.0
H14 -91.9 142.9 13.1
H15 50.4 -124.7 47.9
H16 -168.0 -129.8 101.6
H17 -62.8 7.1 -199.8
H18 83.2 -258.6 -164.3
H19 29.6 -190.9 -318.0
H20 -89.4 -240.3 -196.6
H21 226.7 -46.7 -117.2
H22 154.8 112.2 -145.1
H23 177.3 1.0 -279.2

COC(=O)/C=C(/C)CC(=O)O:

Bonds of each atom but hydrogen, with their lengths:
C1: O2 143.4, H12 108.6, H13 108.4, H14 108.7
O2: C1 143.4, C3 133.3
C3: O2 133.3, O4 122.1, C5 146.6
O4: C3 122.1
C5: C3 146.6, C6 134.3, H15 108.0
C6: C5 134.3, C7 149.7, C8 150.7
C7: C6 149.7, H16 109.0, H17 108.8, H18 109.1
C8: C6 150.7, C9 152.5, H19 108.8, H20 108.7
C9: C8 152.5, O10 120.1, O11 133.5
O10: C9 120.1
O11: C9 133.5, H21 97.7

Double bonds: C3=O4, C5=C6, C9=O10

atom x y z
C1 304.8 94.6 -182.1
O2 174.6 135.4 -138.0
C3 105.9 42.5 -71.5
O4 151.9 -68.3 -48.8
C5 -27.2 91.3 -34.0
C6 -105.0 37.0 61.1
C7 -241.4 92.0 88.9
C8 -66.4 -81.5 145.8
C9 -117.9 -209.7 81.3
O10 -222.3 -260.6 111.9
O11 -39.8 -260.4 -14.4
H12 296.8 8.4 -247.7
H13 345.2 180.0 -235.2
H14 367.2 69.2 -96.8
H15 -61.1 178.8 -87.5
H16 -314.9 11.7 82.7
H17 -268.2 171.1 19.2
H18 -245.7 131.2 190.6
H19 41.4 -87.2 159.0
H20 -115.1 -73.4 242.6
H21 37.3 -201.9 -27.5

O=C(/C=C\[N+](=O)[O-])Cc1ccc(F)cc1:

Bonds of each atom but hydrogen, with their lengths:
O1: C2 120.7
C2: O1 120.7, C3 150.8, C8 152.1
C3: C2 150.8, C4 132.7, H16 108.4
C4: C3 132.7, N5 145.1, H17 107.6
N5: C4 145.1, O6 122.1, O7 122.7
O6: N5 122.1
O7: N5 122.7
C8: C2 152.1, C9 150.2, H18 109.0, H19 109.0
C9: C8 150.2, C10 139.5, C15 139.6
C10: C9 139.5, C11 138.9, H20 108.3
C11: C10 138.9, C12 138.2, H21 108.1
C12: C11 138.2, F13 134.3, C14 138.2
F13: C12 134.3
C14: C12 138.2, C15 138.9, H22 108.0
C15: C9 139.6, C14 138.9, H23 108.1

Double bonds: O1=C2, C3=C4, N5=O6
Aromatic bonds: C9:C10, C9:C15, C10:C11, C11:C12, C12:C14, C14:C15

atom x y z
O1 91.3 85.6 -324.8
C2 58.6 52.4 -213.5
C3 -18.1 -76.5 -198.2
C4 24.0 -191.8 -147.8
N5 156.2 -205.6 -89.6
O6 180.8 -311.9 -34.8
O7 233.6 -110.8 -98.0
C8 81.8 141.9 -92.7
C9 5.1 102.1 30.2
C10 -130.9 131.5 40.4
C11 -205.2 91.0 150.6
C12 -141.1 20.3 250.6
F13 -212.0 -19.4 357.5
C14 -6.4 -10.1 244.7
C15 66.3 31.4 133.8
H16 -118.0 -75.1 -240.2
H17 -32.4 -283.3 -143.4
H18 189.2 141.0 -74.0
H19 55.6 242.7 -124.9
H20 -179.5 187.6 -38.4
H21 -310.5 113.6 159.8
H22 39.9 -64.8 325.5
H23 171.7 8.2 127.4

CC(=O)O[C@@H]1CC[C@H](CC#N)C1=O:

Bonds of each atom but hydrogen, with their lengths:
C1: C2 149.6, H14 108.8, H15 108.8, H16 108.3
C2: C1 149.6, O3 120.5, O4 134.8
O3: C2 120.5
O4: C2 134.8, C5 142.3
C5: O4 142.3, C6 152.3, C12 153.3, H17 109.2
C6: C5 152.3, C7 153.7, H18 108.7, H19 108.8
C7: C6 153.7, C8 153.4, H20 109.1, H21 108.9
C8: C7 153.4, C9 153.6, C12 152.4, H22 109.0
C9: C8 153.6, C10 146.2, H23 108.9, H24 109.0
C10: C9 146.2, N11 115.5
N11: C10 115.5
C12: C5 153.3, C8 152.4, O13 120.3
O13: C12 120.3

Double bonds: C2=O3, C12=O13
Triple bond: C10#N11

atom x y z
C1 264.3 -248.5 89.9
C2 159.4 -147.4 56.1
O3 87.7 -91.1 134.9
O4 154.7 -125.2 -76.8
C5 54.5 -34.3 -120.8
C6 73.9 112.7 -86.1
C7 -68.0 169.7 -101.2
C8 -161.2 61.5 -45.3
C9 -186.5 73.5 105.7
C10 -259.5 196.3 136.9
N11 -316.0 294.9 157.8
C12 -86.0 -68.7 -70.0
O13 -128.9 -180.0 -54.5
H14 244.5 -340.7 35.6
H15 361.8 -211.8 58.6
H16 263.7 -266.7 196.7
H17 52.4 -46.8 -229.3
H18 145.8 161.5 -151.4
H19 108.2 122.1 16.7
H20 -90.2 185.5 -206.8
H21 -80.4 265.4 -50.8
H22 -257.4 57.8 -96.4
H23 -92.4 72.9 160.5
H24 -244.2 -12.4 139.9